# Calculated bonds broken and formed (gas phase, 298.15 K, bond dissociation enthalpies in kJ/mol, ±1.9 kJ/mol)

C=CC[SiH2]OC + chlorine, ClCl -> CO[SiH2]CCl + vinyl chloride, C=CCl
Broken: C-C in C=CC[SiH2]OC 414, Cl-Cl in chlorine, ClCl 242
Formed: C-Cl in CO[SiH2]CCl 337, C-Cl in vinyl chloride, C=CCl 396
ΔH = 656 - 733 = -77 kJ/mol